Calculated heats of reaction (gas phase, 298.15 K, machine-learned potential, ±0.8 kcal/mol)

reaction	type	heat of reaction (kcal/mol)	Gibbs energy of reaction (kcal/mol)
CN(C)c1nc(Cl)cc([N+](=O)[O-])n1 + Cl (hydrogen chloride) -> CN(C)c1nccc([N+](=O)[O-])n1 + ClCl (chlorine)	reverse of the chlorination of the aromatic ring	30.5	30.0
CN(CCl)c1nccc([N+](=O)[O-])n1 + Cl (hydrogen chloride) -> CN(C)c1nccc([N+](=O)[O-])n1 + ClCl (chlorine)	reverse of the chlorination of a saturated carbon	30.9	29.4
C=CC1(Cl)COC(=O)C1C(C)=O + Cl (hydrogen chloride) -> C=CC1COC(=O)C1C(C)=O + ClCl (chlorine)	reverse of the chlorination of a saturated carbon	26.1	24.8
CC(=O)C1C(=O)OCC1C(Br)CBr -> C=CC1COC(=O)C1C(C)=O + BrBr (bromine)	reverse of the addition of bromine to the C=C bond	29.2	16.8
OC1SCCCC1C(O)C1CCOCC1 -> O=C(C1CCOCC1)C1CCCSC1O + [H][H] (hydrogen)	reverse of the hydrogenation of the C=O bond	12.3	3.1
O=C(C1CCOCC1)C1CCC(Cl)SC1O + Cl (hydrogen chloride) -> O=C(C1CCOCC1)C1CCCSC1O + ClCl (chlorine)	reverse of the chlorination of a saturated carbon	28.1	27.8
C#Cc1ccc(Cl)c(NC(=O)CCl)c1 + Cl (hydrogen chloride) -> C#Cc1cccc(NC(=O)CCl)c1 + ClCl (chlorine)	reverse of the chlorination of the aromatic ring	29.3	28.7
C=Cc1cccc(NC(=O)CCl)c1 -> C#Cc1cccc(NC(=O)CCl)c1 + [H][H] (hydrogen)	reverse of the hydrogenation of the C#C bond to C=C	41.3	32.5
N (ammonia) + O=Cc1ccc2c(C(=O)O)c[nH]c2c1 -> NC(=O)c1c[nH]c2cc(C=O)ccc12 + O (water)	reverse of the hydrolysis of the C(=O)-N bond	1.3	1.1
NC(=O)c1c(Cl)[nH]c2cc(C=O)ccc12 + Cl (hydrogen chloride) -> NC(=O)c1c[nH]c2cc(C=O)ccc12 + ClCl (chlorine)	reverse of the chlorination of the aromatic ring	27.5	27.9
C#Cc1cc(SCCl)oc1C + Cl (hydrogen chloride) -> C#Cc1cc(SC)oc1C + ClCl (chlorine)	reverse of the chlorination of a saturated carbon	26.7	25.7
C#Cc1cc(SC)oc1CCl + Cl (hydrogen chloride) -> C#Cc1cc(SC)oc1C + ClCl (chlorine)	reverse of the chlorination of a saturated carbon	25.3	24.7
OCC=CC(O)(O)CO -> O=C(C=CCO)CO + O (water)	reverse of the hydration of the carbonyl group	3.7	-8.0
COC(O)(C=CCO)CO -> O=C(C=CCO)CO + CO (methanol)	reverse of the addition of methanol to the carbonyl group	7.4	-5.8
CN=NC + Cc1ccc(C)cc1 -> CN=NCc1ccc(C)cc1 + C (methane)	reverse of the exchange of groups with methane	-3.0	-1.1
CN=NC(Cl)c1ccc(C)cc1 + Cl (hydrogen chloride) -> CN=NCc1ccc(C)cc1 + ClCl (chlorine)	reverse of the chlorination of a saturated carbon	29.2	28.5
CO (methanol) + COP(=O)(O)Oc1ncccc1[N+](=O)[O-] -> COP(=O)(OC)Oc1ncccc1[N+](=O)[O-] + O (water)	reverse of the hydrolysis of the phosphate	-1.8	-0.5
COP(=O)(OC)Oc1ncccc1N + 2 O (water) -> COP(=O)(OC)Oc1ncccc1[N+](=O)[O-] + 3 [H][H] (hydrogen)	reverse of the reduction of the nitro group with hydrogen	117.2	114.1
COC(=O)c1nc(S(C)(=O)=O)c(Cl)[nH]1 + Cl (hydrogen chloride) -> COC(=O)c1nc(S(C)(=O)=O)c[nH]1 + ClCl (chlorine)	reverse of the chlorination of the aromatic ring	22.9	22.3
COC(=O)c1nc(S(=O)(=O)CCl)c[nH]1 + Cl (hydrogen chloride) -> COC(=O)c1nc(S(C)(=O)=O)c[nH]1 + ClCl (chlorine)	reverse of the chlorination of a saturated carbon	23.3	22.5
CC(C)CO + N#Cc1cccc(C(=O)O)c1 -> CC(C)COC(=O)c1cccc(C#N)c1 + O (water)	reverse of the hydrolysis of the C(=O)-O bond	-5.6	-3.8
C#N (hydrogen cyanide) + Cc1cccc(C(=O)OCC(C)C)c1 -> CC(C)COC(=O)c1cccc(C#N)c1 + C (methane)	reverse of the exchange of groups with methane	-8.2	-7.3